# Conformers, computed (isolated molecules, atoms numbered as in the SMILES, hydrogens last, ±0.1 kcal/mol)

## C1C[C@@H]2COCN[C@@H]2CCO1

conformer: shape | energy above the lowest (kcal/mol)
1: C2 on C3 equatorial; C9 on C8 axial | 0.00
2: differs in other angles | 2.90
3: differs in other angles | 4.65
4: differs in other angles | 5.37
5: C2 on C3 equatorial; C9 on C8 axial | 6.09

## Cc1ncncc1S(=O)(=O)N(C#N)c1ncon1

1: C6-C7-S8-O9 -3°; C7-S8-N11-C12 117°; S8-N11-C14-N15 27° | 0.00
2: C6-C7-S8-O9 -144°; C7-S8-N11-C12 109°; S8-N11-C14-N15 -163° | 0.07
3: C6-C7-S8-O9 176°; C7-S8-N11-C12 100°; S8-N11-C14-N15 -166° | 1.31

## CSCC[C@@H](C)C(=O)O

1: C1-S2-C3-C4 68°; S2-C3-C4-C5 58°; C3-C4-C5-C6 159°; C4-C5-C7-O8 -40°; C5-C7-O9-H21 177° | 0.00
2: C1-S2-C3-C4 -180°; S2-C3-C4-C5 -63°; C3-C4-C5-C6 176°; C4-C5-C7-O8 -21°; C5-C7-O9-H21 177° | 0.81
3: C1-S2-C3-C4 97°; S2-C3-C4-C5 -61°; C3-C4-C5-C6 177°; C4-C5-C7-O8 -23°; C5-C7-O9-H21 177° | 0.93
4: C1-S2-C3-C4 72°; S2-C3-C4-C5 -177°; C3-C4-C5-C6 -63°; C4-C5-C7-O8 -116°; C5-C7-O9-H21 -179° | 1.46
5: C1-S2-C3-C4 177°; S2-C3-C4-C5 58°; C3-C4-C5-C6 57°; C4-C5-C7-O8 -20°; C5-C7-O9-H21 178° | 1.48

## CC#CC=C=CS

conformer: shape; energy above the lowest (kcal/mol)
1: C5-C6-S7-H13 -3°; 0.00
2: C5-C6-S7-H13 1°; 0.00

## COCC[C@@H](N=O)[Si](C)(C)C

conformer: shape | energy above the lowest (kcal/mol)
1: C1-O2-C3-C4 -178°; O2-C3-C4-C5 63°; C3-C4-C5-N6 71°; C4-C5-N6-O7 19°; C4-C5-Si8-C9 -60° | 0.00
2: C1-O2-C3-C4 -176°; O2-C3-C4-C5 64°; C3-C4-C5-N6 73°; C4-C5-N6-O7 -145°; C4-C5-Si8-C9 -55° | 0.39
3: C1-O2-C3-C4 178°; O2-C3-C4-C5 177°; C3-C4-C5-N6 68°; C4-C5-N6-O7 20°; C4-C5-Si8-C9 58° | 0.94
4: C1-O2-C3-C4 -179°; O2-C3-C4-C5 -51°; C3-C4-C5-N6 176°; C4-C5-N6-O7 20°; C4-C5-Si8-C9 -163° | 1.04
5: C1-O2-C3-C4 70°; O2-C3-C4-C5 57°; C3-C4-C5-N6 73°; C4-C5-N6-O7 18°; C4-C5-Si8-C9 -58° | 1.32

## CS(=O)(=O)c1cccc(C#C[C@@H]2C[C@@H]3CS[C@@H](C=O)C[C@@H]3N2)c1

1: C1-S2-C5-C6 90°; S16-C17-C18-O19 117°; C13 on C14 axial; C18 on C17 axial; N22 on C21 equatorial | 0.00
2: C1-S2-C5-C6 -91°; S16-C17-C18-O19 115°; C13 on C14 axial; C18 on C17 axial; N22 on C21 equatorial | 0.03
3: C1-S2-C5-C6 -92°; S16-C17-C18-O19 127°; C13 on C14 equatorial; C18 on C17 equatorial; N22 on C21 axial | 0.73
4: C1-S2-C5-C6 91°; S16-C17-C18-O19 127°; C13 on C14 equatorial; C18 on C17 equatorial; N22 on C21 axial | 0.76
5: C1-S2-C5-C6 93°; S16-C17-C18-O19 128°; C13 on C14 equatorial; C18 on C17 equatorial; N22 on C21 axial | 0.81